# Conformers, computed (gas phase, atoms numbered as in the SMILES, hydrogens last, from a machine-learned potential, ±0.004 eV)

## COc1cc(C)on1

conformer: shape, relative energy (eV)
1: C1-O2-C3-C4 179°, 0.000
2: C1-O2-C3-C4 0°, 0.173

15
COc1cc(C)on1 conformer 1, 0.000 eV
C -2.5116 1.4614 -0.8652
O -1.9029 0.8096 0.2509
C -0.6888 0.3152 0.0081
C 0.1038 -0.3611 0.9759
C 1.2270 -0.6720 0.2890
C 2.4811 -1.3739 0.6507
O 1.1353 -0.2305 -0.9792
N -0.1012 0.4060 -1.1572
H -3.4791 1.8006 -0.5144
H -1.9030 2.3034 -1.1886
H -2.6253 0.7655 -1.6939
H -0.1371 -0.5671 2.0014
H 2.4454 -1.6825 1.6914
H 3.3389 -0.7198 0.5052
H 2.6174 -2.2546 0.0259

15
COc1cc(C)on1 conformer 2, 0.173 eV
C -1.7361 -1.7364 1.2635
O -1.4607 -1.7451 -0.1286
C -0.5871 -0.8171 -0.5380
C 0.0975 0.1722 0.2260
C 0.8421 0.8179 -0.7055
C 1.7939 1.9521 -0.6394
O 0.6341 0.2792 -1.9147
N -0.2842 -0.7711 -1.8100
H -2.4412 -2.5419 1.4331
H -0.8297 -1.9165 1.8420
H -2.1832 -0.7891 1.5666
H 0.0455 0.3748 1.2788
H 1.8872 2.2988 0.3857
H 1.4473 2.7760 -1.2604
H 2.7746 1.6464 -0.9991

## C#C[C@@H](/C=C/F)OC=C

1: C2-C3-C4-C5 124°; C2-C3-O7-C8 73°; C3-O7-C8-C9 -4°, 0.000
2: C2-C3-C4-C5 0°; C2-C3-O7-C8 67°; C3-O7-C8-C9 171°, 0.037
3: C2-C3-C4-C5 -122°; C2-C3-O7-C8 63°; C3-O7-C8-C9 170°, 0.050
4: C2-C3-C4-C5 115°; C2-C3-O7-C8 155°; C3-O7-C8-C9 8°, 0.053
5: C2-C3-C4-C5 -10°; C2-C3-O7-C8 -64°; C3-O7-C8-C9 2°, 0.061

16
C#C[C@@H](/C=C/F)OC=C conformer 1, 0.000 eV
C -1.1484 -0.7191 2.2889
C -0.4552 -0.3765 1.3658
C 0.4211 0.0309 0.2567
C 1.6356 -0.8482 0.2002
C 1.9787 -1.5295 -0.8802
F 3.0755 -2.3023 -0.8817
O -0.2424 -0.0401 -0.9936
C -1.1738 0.9193 -1.2453
C -1.5926 1.8898 -0.4356
H -1.7690 -1.0231 3.0951
H 0.7349 1.0665 0.4282
H 2.2333 -0.9162 1.0977
H 1.4485 -1.5405 -1.8177
H -1.5594 0.7984 -2.2467
H -2.3341 2.5760 -0.8114
H -1.2526 2.0146 0.5797

16
C#C[C@@H](/C=C/F)OC=C conformer 2, 0.037 eV
C 0.6354 -2.3813 0.7015
C 0.6193 -1.2393 0.3189
C 0.5830 0.1655 -0.1085
C 0.9241 0.3669 -1.5505
C 1.2359 -0.6263 -2.3670
F 1.5480 -0.3953 -3.6476
O -0.7114 0.7347 0.0859
C -1.0851 0.8560 1.3938
C -2.1773 1.5262 1.7440
H 0.6476 -3.3888 1.0372
H 1.2994 0.7240 0.5040
H 0.9046 1.3847 -1.9132
H 1.2755 -1.6719 -2.1032
H -0.4485 0.3550 2.1134
H -2.8018 2.0062 1.0064
H -2.4487 1.5838 2.7849

16
C#C[C@@H](/C=C/F)OC=C conformer 3, 0.050 eV
C -2.7058 -0.6437 -0.1915
C -1.5826 -0.3184 0.0975
C -0.2112 0.0728 0.4556
C 0.2684 -0.6837 1.6508
C 0.6680 -0.0428 2.7369
F 1.0944 -0.6969 3.8222
O 0.6997 -0.2004 -0.6070
C 0.4653 0.5025 -1.7542
C 1.3360 0.4990 -2.7576
H -3.6949 -0.9356 -0.4452
H -0.1990 1.1456 0.6740
H 0.2793 -1.7628 1.6029
H 0.6888 1.0302 2.8615
H -0.4764 1.0366 -1.7960
H 1.1089 1.0504 -3.6548
H 2.2613 -0.0528 -2.6953

16
C#C[C@@H](/C=C/F)OC=C conformer 4, 0.053 eV
C -1.2494 2.8983 -1.0534
C -0.9126 1.8248 -0.6254
C -0.5307 0.4952 -0.1411
C -0.0642 -0.3662 -1.2842
C 1.1766 -0.8118 -1.3801
F 1.5613 -1.5659 -2.4198
O 0.4630 0.6748 0.8599
C 0.5772 -0.3082 1.7944
C -0.0181 -1.4995 1.8161
H -1.5386 3.8508 -1.4224
H -1.4113 0.0368 0.3205
H -0.7856 -0.5974 -2.0556
H 1.9688 -0.6340 -0.6704
H 1.2553 0.0092 2.5729
H 0.1767 -2.1488 2.6540
H -0.6687 -1.8582 1.0346

## C#C[C@@H](/C=C\F)OC=C

1: C2-C3-C4-C5 -114°; C2-C3-O7-C8 74°; C3-O7-C8-C9 -3°, 0.000
2: C2-C3-C4-C5 -117°; C2-C3-O7-C8 67°; C3-O7-C8-C9 -172°, 0.064
3: C2-C3-C4-C5 -119°; C2-C3-O7-C8 -57°; C3-O7-C8-C9 -162°, 0.084
4: C2-C3-C4-C5 -114°; C2-C3-O7-C8 -61°; C3-O7-C8-C9 4°, 0.105
5: C2-C3-C4-C5 110°; C2-C3-O7-C8 161°; C3-O7-C8-C9 2°, 0.158

16
C#C[C@@H](/C=C\F)OC=C conformer 1, 0.000 eV
C 2.2347 -1.2372 0.5252
C 1.1913 -0.7448 0.1786
C -0.0799 -0.1630 -0.2741
C -0.6374 -0.9404 -1.4248
C -0.7629 -0.4556 -2.6498
F -0.3910 0.7952 -2.9621
O -1.0660 -0.2015 0.7530
C -0.9122 0.6848 1.7731
C 0.0754 1.5585 1.9609
H 3.1542 -1.6651 0.8393
H 0.0853 0.8738 -0.5755
H -0.9484 -1.9579 -1.2419
H -1.1565 -0.9943 -3.4972
H -1.7416 0.5986 2.4592
H 0.0236 2.2019 2.8242
H 0.9314 1.6470 1.3118

16
C#C[C@@H](/C=C\F)OC=C conformer 2, 0.064 eV
C -1.0680 -2.1868 -1.2393
C -0.5778 -1.3626 -0.5102
C 0.0191 -0.3471 0.3685
C 1.2996 -0.8366 0.9656
C 1.4841 -1.0197 2.2633
F 0.5159 -0.7790 3.1606
O 0.3310 0.8391 -0.3591
C -0.7605 1.5118 -0.8275
C -0.6422 2.5392 -1.6608
H -1.4987 -2.9122 -1.8839
H -0.6883 -0.1083 1.1661
H 2.1168 -1.0539 0.2948
H 2.3941 -1.3731 2.7218
H -1.7189 1.1619 -0.4621
H -1.5284 3.0633 -1.9781
H 0.3223 2.8639 -2.0197

16
C#C[C@@H](/C=C\F)OC=C conformer 3, 0.084 eV
C 1.8088 0.3352 -2.1837
C 0.8716 -0.0281 -1.5196
C -0.2556 -0.4791 -0.6918
C 0.2233 -1.3232 0.4534
C -0.1286 -2.5870 0.6330
F -0.9387 -3.2277 -0.2227
O -1.0496 0.6150 -0.2306
C -0.3827 1.5702 0.4813
C -1.0301 2.4303 1.2602
H 2.6282 0.6565 -2.7778
H -0.9341 -1.0618 -1.3097
H 0.8861 -0.8774 1.1808
H 0.1896 -3.2151 1.4503
H 0.6901 1.6059 0.3319
H -2.1015 2.3810 1.3808
H -0.4766 3.2052 1.7644

16
C#C[C@@H](/C=C\F)OC=C conformer 4, 0.105 eV
C 2.2035 1.3235 -0.7294
C 1.1331 1.0543 -0.2474
C -0.1948 0.7913 0.3241
C -1.1335 0.1667 -0.6688
C -2.2161 0.7814 -1.1206
F -2.5473 2.0228 -0.7343
O -0.1362 0.0507 1.5433
C 0.4051 -1.1961 1.5495
C 0.9926 -1.8721 0.5630
H 3.1529 1.5526 -1.1460
H -0.6130 1.7471 0.6325
H -0.9386 -0.8292 -1.0329
H -2.9191 0.3687 -1.8271
H 0.3029 -1.6192 2.5383
H 1.1459 -1.4823 -0.4295
H 1.3627 -2.8602 0.7852

## O=C(c1c[nH]nn1)[C@@H](B(O)O)N1CCC[C@@H]1Cl

1: O1-C2-C3-C4 -3°; O1-C2-C8-B9 -103°; C2-C8-B9-O10 -77°; C8-B9-O10-H21 4°; C8-B9-O11-H22 3°; hydrogen bond O10-H···N7 2.01 Å, 0.000
2: O1-C2-C3-C4 1°; O1-C2-C8-B9 -78°; C2-C8-B9-O10 12°; C8-B9-O10-H21 6°; C8-B9-O11-H22 -3°, 0.013
3: O1-C2-C3-C4 -162°; O1-C2-C8-B9 79°; C2-C8-B9-O10 123°; C8-B9-O10-H21 -178°; C8-B9-O11-H22 5°; hydrogen bond O11-H···O1 2.24 Å, 0.071
4: O1-C2-C3-C4 -7°; O1-C2-C8-B9 -14°; C2-C8-B9-O10 95°; C8-B9-O10-H21 178°; C8-B9-O11-H22 176°, 0.207
5: O1-C2-C3-C4 174°; O1-C2-C8-B9 8°; C2-C8-B9-O10 82°; C8-B9-O10-H21 -180°; C8-B9-O11-H22 175°, 0.338

## O=C(c1c[nH]nn1)[C@@H](B(O)O)N1CCC[C@H]1Cl

1: O1-C2-C3-C4 16°; O1-C2-C8-B9 107°; C2-C8-B9-O10 72°; C8-B9-O10-H21 -10°; C8-B9-O11-H22 179°; hydrogen bond O10-H···N7 1.92 Å, 0.000
2: O1-C2-C3-C4 16°; O1-C2-C8-B9 105°; C2-C8-B9-O10 -113°; C8-B9-O10-H21 -5°; C8-B9-O11-H22 -6°; hydrogen bond O11-H···N7 1.92 Å, 0.044
3: O1-C2-C3-C4 -4°; O1-C2-C8-B9 -120°; C2-C8-B9-O10 34°; C8-B9-O10-H21 175°; C8-B9-O11-H22 -175°, 0.237
4: O1-C2-C3-C4 -180°; O1-C2-C8-B9 -87°; C2-C8-B9-O10 35°; C8-B9-O10-H21 1°; C8-B9-O11-H22 -8°, 0.251
5: O1-C2-C3-C4 0°; O1-C2-C8-B9 -44°; C2-C8-B9-O10 117°; C8-B9-O10-H21 178°; C8-B9-O11-H22 178°, 0.606

## CC(=O)CCC(=O)CC#N

1: C1-C2-C4-C5 -179°; C2-C4-C5-C6 63°; C4-C5-C6-O7 35°; C5-C6-C8-C9 -42°, 0.000
2: C1-C2-C4-C5 179°; C2-C4-C5-C6 -64°; C4-C5-C6-O7 -42°; C5-C6-C8-C9 171°, 0.050

19
CC(=O)CCC(=O)CC#N conformer 1, 0.000 eV
C -1.0718 -2.7101 0.9914
C -0.7683 -1.3741 0.3751
O -1.5972 -0.4911 0.3035
C 0.6375 -1.1631 -0.1465
C 0.7957 0.2287 -0.7245
C 0.5822 1.2745 0.3453
O 0.9250 1.1092 1.4902
C -0.1197 2.5664 -0.0616
C 0.3429 3.0767 -1.3482
N 0.7379 3.4511 -2.3679
H -0.8227 -3.5122 0.2970
H -0.4509 -2.8455 1.8775
H -2.1199 -2.7652 1.2665
H 0.8544 -1.9296 -0.8927
H 1.3323 -1.3214 0.6799
H 0.0988 0.3929 -1.5446
H 1.8025 0.3716 -1.1236
H -1.1837 2.3316 -0.1349
H 0.0249 3.3096 0.7181

19
CC(=O)CCC(=O)CC#N conformer 2, 0.050 eV
C 0.2613 1.5205 -2.5992
C 0.2712 1.0276 -1.1804
O 1.3006 0.7724 -0.5909
C -1.0720 0.8347 -0.5098
C -0.9021 0.3049 0.9015
C -0.2650 -1.0690 0.8786
O -0.5828 -1.9062 0.0723
C 0.8005 -1.3147 1.9351
C 1.2309 -2.7050 2.0101
N 1.5796 -3.8028 2.0957
H -0.1717 0.7492 -3.2372
H -0.3651 2.4069 -2.6937
H 1.2729 1.7367 -2.9266
H -1.6571 0.1378 -1.1127
H -1.6085 1.7854 -0.5176
H -1.8750 0.1996 1.3863
H -0.3003 0.9870 1.4997
H 1.6479 -0.6757 1.6790
H 0.4346 -0.9893 2.9098